Conformers, calculated (gas phase, atoms numbered as in the SMILES, hydrogens last, from a machine-learned potential, ±0.1 kcal/mol):

**COCN(C)c1nnsn1**

conformer,shape,relative energy (kcal/mol)
1,C1-O2-C3-N4 -69°; O2-C3-N4-C5 -60°; C3-N4-C6-N7 19°,0.00
2,C1-O2-C3-N4 -175°; O2-C3-N4-C5 -69°; C3-N4-C6-N7 23°,1.14
3,C1-O2-C3-N4 -177°; O2-C3-N4-C5 -68°; C3-N4-C6-N7 -165°,1.73
4,C1-O2-C3-N4 68°; O2-C3-N4-C5 -91°; C3-N4-C6-N7 14°,2.24

**COCN(CC#CSC(F)(F)F)[C@H]1SC[C@]1(OC)S(N)(=O)=O**

conformer,shape,relative energy (kcal/mol)
1,C1-O2-C3-N4 -166°; O2-C3-N4-C5 -56°; C3-N4-C5-C6 -163°; C7-S8-C9-F10 -60°; C3-N4-C13-S14 -25°,0.00
2,C1-O2-C3-N4 71°; O2-C3-N4-C5 -149°; C3-N4-C5-C6 74°; C7-S8-C9-F10 61°; C3-N4-C13-S14 96°,3.52
3,C1-O2-C3-N4 -177°; O2-C3-N4-C5 67°; C3-N4-C5-C6 64°; C7-S8-C9-F10 60°; C3-N4-C13-S14 96°,3.95
4,C1-O2-C3-N4 -71°; O2-C3-N4-C5 -65°; C3-N4-C5-C6 -68°; C7-S8-C9-F10 -179°; C3-N4-C13-S14 178°,5.41
5,C1-O2-C3-N4 -175°; O2-C3-N4-C5 67°; C3-N4-C5-C6 57°; C7-S8-C9-F10 60°; C3-N4-C13-S14 -166°; hydrogen bond N20-H···O2 2.28 Å,5.63

**COCN(C[C@H](C)/N=C/c1ccccc1)c1[nH]ccc1OC**

conformer,shape,relative energy (kcal/mol)
1,C1-O2-C3-N4 -66°; O2-C3-N4-C5 -71°; C3-N4-C5-C6 165°; N4-C5-C6-C7 -165°; C5-C6-N8-C9 -127°,0.00
2,C1-O2-C3-N4 -67°; O2-C3-N4-C5 -70°; C3-N4-C5-C6 164°; N4-C5-C6-C7 -164°; C5-C6-N8-C9 -124°,0.10
3,C1-O2-C3-N4 -66°; O2-C3-N4-C5 -70°; C3-N4-C5-C6 165°; N4-C5-C6-C7 -64°; C5-C6-N8-C9 -110°,0.85
4,C1-O2-C3-N4 -65°; O2-C3-N4-C5 -72°; C3-N4-C5-C6 170°; N4-C5-C6-C7 -58°; C5-C6-N8-C9 -106°,2.28
5,C1-O2-C3-N4 -94°; O2-C3-N4-C5 -163°; C3-N4-C5-C6 172°; N4-C5-C6-C7 -158°; C5-C6-N8-C9 -125°,2.28

**COCN(C[C@H](C)/N=C\c1ccccc1)c1[nH]ccc1OC**

conformer,shape,relative energy (kcal/mol)
1,C1-O2-C3-N4 -67°; O2-C3-N4-C5 -70°; C3-N4-C5-C6 160°; N4-C5-C6-C7 -65°; C5-C6-N8-C9 -108°,0.00
2,C1-O2-C3-N4 -69°; O2-C3-N4-C5 -54°; C3-N4-C5-C6 -157°; N4-C5-C6-C7 180°; C5-C6-N8-C9 -143°,0.19
3,C1-O2-C3-N4 76°; O2-C3-N4-C5 -113°; C3-N4-C5-C6 131°; N4-C5-C6-C7 -174°; C5-C6-N8-C9 -119°,2.50
4,C1-O2-C3-N4 109°; O2-C3-N4-C5 -67°; C3-N4-C5-C6 -172°; N4-C5-C6-C7 -97°; C5-C6-N8-C9 -130°; hydrogen bond N17-H···O2 2.20 Å,2.73
5,C1-O2-C3-N4 -68°; O2-C3-N4-C5 -71°; C3-N4-C5-C6 -78°; N4-C5-C6-C7 -97°; C5-C6-N8-C9 -118°,3.46

**COCN(C[C@H]1CCC[C@H]1P(C)C)c1nscc1NC(C)=O**

conformer,shape,relative energy (kcal/mol)
1,C1-O2-C3-N4 -179°; O2-C3-N4-C5 99°; C3-N4-C5-C6 -139°; N4-C5-C6-C7 57°; C9-C10-P11-C12 -57°; hydrogen bond N19-H···O2 1.97 Å,0.00
2,C1-O2-C3-N4 179°; O2-C3-N4-C5 -87°; C3-N4-C5-C6 88°; N4-C5-C6-C7 62°; C9-C10-P11-C12 -161°; hydrogen bond N19-H···O2 1.91 Å,0.99
3,C1-O2-C3-N4 -177°; O2-C3-N4-C5 66°; C3-N4-C5-C6 171°; N4-C5-C6-C7 177°; C9-C10-P11-C12 -156°; hydrogen bond N19-H···O2 1.95 Å,1.85
4,C1-O2-C3-N4 180°; O2-C3-N4-C5 67°; C3-N4-C5-C6 109°; N4-C5-C6-C7 -55°; C9-C10-P11-C12 -65°; hydrogen bond N19-H···O2 2.04 Å,3.10

**COCN(CC=O)c1nnc(OC2CC[C@H]3CCCC[C@@H]3CC2)[nH]1**

conformer,shape,relative energy (kcal/mol)
1,C1-O2-C3-N4 -178°; O2-C3-N4-C5 -144°; C3-N4-C5-C6 -65°; N4-C5-C6-O7 14°; C3-N4-C8-N9 146°; C15 on C16 equatorial; C22 on C21 equatorial; hydrogen bond N24-H···O2 2.26 Å,0.00
2,C1-O2-C3-N4 -70°; O2-C3-N4-C5 153°; C3-N4-C5-C6 -70°; N4-C5-C6-O7 1°; C3-N4-C8-N9 -147°; C15 on C16 equatorial; C22 on C21 equatorial; hydrogen bond N24-H···O2 2.18 Å,0.62
3,C1-O2-C3-N4 -173°; O2-C3-N4-C5 83°; C3-N4-C5-C6 -70°; N4-C5-C6-O7 142°; C3-N4-C8-N9 -178°; C15 on C16 equatorial; C22 on C21 equatorial,1.70
4,C1-O2-C3-N4 -69°; O2-C3-N4-C5 153°; C3-N4-C5-C6 -153°; N4-C5-C6-O7 -178°; C3-N4-C8-N9 -146°; C15 on C16 equatorial; C22 on C21 equatorial; hydrogen bond N24-H···O2 2.24 Å,1.71
5,C1-O2-C3-N4 173°; O2-C3-N4-C5 -80°; C3-N4-C5-C6 72°; N4-C5-C6-O7 -146°; C3-N4-C8-N9 -170°; C15 on C16 equatorial; C22 on C21 equatorial,2.49